**Conformers, calculated (gas phase, atoms numbered as in the SMILES, hydrogens last, ±0.4 kJ/mol)**

C#Cc1cccc(/C=C/C(F)F)c1

| conformer | shape | ΔE (kJ/mol) |
| --- | --- | --- |
| 1 | C6-C7-C8-C9 -4°; C8-C9-C10-F11 -120° | 0.00 |
| 2 | C6-C7-C8-C9 -173°; C8-C9-C10-F11 -122° | 0.28 |

C#Cc1cccc(/C=C\C(F)F)c1

| conformer | shape | ΔE (kJ/mol) |
| --- | --- | --- |
| 1 | C6-C7-C8-C9 39°; C8-C9-C10-F11 144° | 0.00 |
| 2 | C6-C7-C8-C9 142°; C8-C9-C10-F11 -143° | 0.39 |